# Computed tautomers (isolated molecules, 298.15 K, ±0.17 to 0.4 kcal/mol)

tautomer A	tautomer B	ΔH (A to B) (kcal/mol)	ΔG (A to B) (kcal/mol)
COC=CS	COCC=S	5.7	5.3
C=C1C=CC(C=S)C=C1	Cc1ccc(C=S)cc1	-33.5	-33.9
C=c1ccc(=CS)cc1	Cc1ccc(C=S)cc1	-19.7	-19.8
FC(F)=CS	FC(F)C=S	-1.6	-1.4
FC=CS	FCC=S	3.5	3.1
[O-][N+](O)=C=S	O=[N+]([O-])C=S	-27.6	-26.5
O=CS	OC=S	3.2	3.5